Effects of one substituent (calculated, gas phase, 298.15 K, ±0.5 kcal/mol)

Bond dissociation enthalpy

substituent: molecule, product, bond dissociation enthalpy (kcal/mol)
tert-butyl: CC(C)c1ccc(C(C)(C)C)nc1, CC(C)c1[c]cc(C(C)(C)C)nc1 + [H], 110.6
benzyl: CC(C)c1ccc(Cc2ccccc2)nc1, CC(C)c1[c]cc(Cc2ccccc2)nc1 + [H], 111.1
methoxy: COc1ccc(C(C)C)cn1, COc1c[c]c(C(C)C)cn1 + [H], 111.6
chloro: CC(C)c1ccc(Cl)nc1, CC(C)c1[c]cc(Cl)nc1 + [H], 111.8
acetoxy: CC(=O)Oc1ccc(C(C)C)cn1, CC(=O)Oc1c[c]c(C(C)C)cn1 + [H], 112.0

Proton affinity

substituent: molecule, product, proton affinity (kcal/mol)
carboxy: O=C(O)c1ccc(F)nn1, O=C(O)c1ccc(F)n[nH+]1, 207.6
ethynyl: C#Cc1ccc(F)nn1, C#Cc1ccc(F)n[nH+]1, 213.3
methyl: Cc1ccc(F)nn1, Cc1ccc(F)n[nH+]1, 217.1
cyclopropyl: Fc1ccc(C2CC2)nn1, Fc1ccc(C2CC2)[nH+]n1, 219.9
benzyl: Fc1ccc(Cc2ccccc2)nn1, Fc1ccc(Cc2ccccc2)[nH+]n1, 223.0